## Computed enthalpies of homolysis (isolated molecules, 298.15 K, machine-learned potential, ±0.5 kcal/mol)

### Nc1ccc2cn[nH]c2c1

bond	radicals formed	enthalpy of homolysis (kcal/mol)
C-H	Nc1ccc2[c]n[nH]c2c1 + hydrogen atom ([H])	116.8
C-H	Nc1[c]c2[nH]ncc2cc1 + hydrogen atom ([H])	114.8
C-H	Nc1[c]cc2cn[nH]c2c1 + hydrogen atom ([H])	113.7
C-H	Nc1c[c]c2cn[nH]c2c1 + hydrogen atom ([H])	113.2
C-N	amino radical ([NH2]) + [c]1ccc2cn[nH]c2c1	104.1
N-H	Nc1ccc2c(c1)[N]N=C2 + hydrogen atom ([H])	96.0
N-H	[NH]c1ccc2cn[nH]c2c1 + hydrogen atom ([H])	89.8

### C=CCC=Cc1cccc(Oc2ccccc2)c1

bond	radicals formed	enthalpy of homolysis (kcal/mol)
C-C	[CH]=CCC=C + [c]1cccc(Oc2ccccc2)c1	117.0
C-H	C=CCC=Cc1cc[c]c(Oc2ccccc2)c1 + hydrogen atom ([H])	115.1
C-H	C=CCC=Cc1[c]ccc(Oc2ccccc2)c1 + hydrogen atom ([H])	113.7
C-H	C=CCC=Cc1cccc(Oc2[c]cccc2)c1 + hydrogen atom ([H])	113.5
C-H	C=CCC=Cc1cccc(Oc2cc[c]cc2)c1 + hydrogen atom ([H])	113.4
C-H	C=CCC=Cc1c[c]cc(Oc2ccccc2)c1 + hydrogen atom ([H])	112.6
C-H	C=CCC=Cc1cccc(Oc2c[c]ccc2)c1 + hydrogen atom ([H])	112.5
C-H	C=CCC=Cc1[c]c(Oc2ccccc2)ccc1 + hydrogen atom ([H])	112.4
C-H	[CH]=CCC=Cc1cccc(Oc2ccccc2)c1 + hydrogen atom ([H])	111.6
C-H	C=[C]CC=Cc1cccc(Oc2ccccc2)c1 + hydrogen atom ([H])	107.9
C-H	C=CC[C]=Cc1cccc(Oc2ccccc2)c1 + hydrogen atom ([H])	107.9
C-H	C=CCC=[C]c1cccc(Oc2ccccc2)c1 + hydrogen atom ([H])	104.4
C-C	allyl radical ([CH2]C=C) + [CH]=Cc1cccc(Oc2ccccc2)c1	87.4
C-O	C=CCC=Cc1cccc([O])c1 + phenyl radical ([c]1ccccc1)	81.3
C-C	vinyl radical ([CH]=C) + [CH2]C=Cc1cccc(Oc2ccccc2)c1	81.3
C-O	C=CCC=Cc1c[c]ccc1 + phenoxy radical ([O]c1ccccc1)	81.1
C-H	C=C[CH]C=Cc1cccc(Oc2ccccc2)c1 + hydrogen atom ([H])	74.4

### C1NCC2OCOC2O1

bond	radicals formed	enthalpy of homolysis (kcal/mol)
C-H	C1NCC2OCO[C]2O1 + hydrogen atom ([H])	92.8
N-H	C1[N]CC2OCOC2O1 + hydrogen atom ([H])	92.2
C-H	[CH]1NCC2OCOC2O1 + hydrogen atom ([H])	92.0
C-H	C1NC[C]2OCOC2O1 + hydrogen atom ([H])	91.4
C-H	[CH]1OC2CNCOC2O1 + hydrogen atom ([H])	90.8
C-H	[CH]1NCOC2OCOC12 + hydrogen atom ([H])	87.8

### Sc1ccc2cccc(Br)c2c1

bond	radicals formed	enthalpy of homolysis (kcal/mol)
C-H	Sc1ccc2cc[c]c(Br)c2c1 + hydrogen atom ([H])	113.8
C-H	Sc1ccc2[c]ccc(Br)c2c1 + hydrogen atom ([H])	113.6
C-H	Sc1[c]c2c(Br)cccc2cc1 + hydrogen atom ([H])	113.4
C-H	Sc1[c]cc2cccc(Br)c2c1 + hydrogen atom ([H])	113.4
C-H	Sc1c[c]c2cccc(Br)c2c1 + hydrogen atom ([H])	113.3
C-H	Sc1ccc2c[c]cc(Br)c2c1 + hydrogen atom ([H])	113.2
C-S	sulfanyl radical ([SH]) + Brc1cccc2cc[c]cc12	88.2
C-Br	Sc1ccc2ccc[c]c2c1 + bromine atom ([Br])	82.5
S-H	[S]c1ccc2cccc(Br)c2c1 + hydrogen atom ([H])	80.4

### CCc1noc(Cl)n1

bond	radicals formed	enthalpy of homolysis (kcal/mol)
C-C	ethyl radical ([CH2]C) + Clc1n[c]no1	113.2
C-H	[CH2]Cc1noc(Cl)n1 + hydrogen atom ([H])	102.4
C-Cl	CCc1n[c]on1 + chlorine atom ([Cl])	98.8
C-H	C[CH]c1noc(Cl)n1 + hydrogen atom ([H])	90.4
C-C	methyl radical ([CH3]) + [CH2]c1noc(Cl)n1	82.2

### O=C(O)N([SiH3])c1ccncc1

bond	radicals formed	enthalpy of homolysis (kcal/mol)
C-H	O=C(O)N([SiH3])c1[c]cncc1 + hydrogen atom ([H])	113.5
O-H	[O]C(=O)N([SiH3])c1ccncc1 + hydrogen atom ([H])	109.4
C-O	O=[C]N([SiH3])c1ccncc1 + hydroxyl radical ([OH])	108.2
C-N	O=C(O)[N][SiH3] + [c]1ccncc1	107.8
C-H	O=C(O)N([SiH3])c1c[c]ncc1 + hydrogen atom ([H])	107.7
N-Si	O=C(O)[N]c1ccncc1 + [SiH3]	95.9
C-N	O=[C]O + [SiH3][N]c1ccncc1	93.0
Si-H	O=C(O)N([SiH2])c1ccncc1 + hydrogen atom ([H])	92.9

### FC(F)(F)c1ccc(C2CC2S)cc1

bond	radicals formed	enthalpy of homolysis (kcal/mol)
C-F	fluorine atom ([F]) + F[C](F)c1ccc(C2CC2S)cc1	119.2
C-H	FC(F)(F)c1[c]cc(C2CC2S)cc1 + hydrogen atom ([H])	114.0
C-H	FC(F)(F)c1c[c]c(C2CC2S)cc1 + hydrogen atom ([H])	112.4
C-C	FC(F)(F)c1cc[c]cc1 + SC1[CH]C1	111.9
C-C	F[C](F)F + SC1CC1c1cc[c]cc1	110.8
C-H	FC(F)(F)c1ccc(C2[CH]C2S)cc1 + hydrogen atom ([H])	107.8
C-H	FC(F)(F)c1ccc(C2C[C]2S)cc1 + hydrogen atom ([H])	99.8
C-H	FC(F)(F)c1ccc([C]2CC2S)cc1 + hydrogen atom ([H])	96.6
S-H	FC(F)(F)c1ccc(C2CC2[S])cc1 + hydrogen atom ([H])	83.4
C-S	FC(F)(F)c1ccc(C2[CH]C2)cc1 + sulfanyl radical ([SH])	82.0

### NC(=O)C1CC(C=O)CCC1=O

bond	radicals formed	enthalpy of homolysis (kcal/mol)
N-H	[NH]C(=O)C1CC(C=O)CCC1=O + hydrogen atom ([H])	114.1
C-N	amino radical ([NH2]) + O=[C]C1CC(C=O)CCC1=O	102.8
C-H	NC(=O)C1[CH]C(C=O)CCC1=O + hydrogen atom ([H])	99.7
C-H	NC(=O)C1CC(C=O)[CH]CC1=O + hydrogen atom ([H])	99.3
C-H	NC(=O)C1CC([C]=O)CCC1=O + hydrogen atom ([H])	89.9
C-H	NC(=O)C1CC(C=O)C[CH]C1=O + hydrogen atom ([H])	89.1
C-H	NC(=O)C1C[C](C=O)CCC1=O + hydrogen atom ([H])	88.5
C-H	NC(=O)[C]1CC(C=O)CCC1=O + hydrogen atom ([H])	87.4
C-C	NC(=O)C1C[CH]CCC1=O + formyl radical ([CH]=O)	82.9
C-C	N[C]=O + O=CC1C[CH]C(=O)CC1	80.1